# Reaction energies, calculated (isolated molecules, 298.15 K, ±0.6 kcal/mol)

reaction                                   type                                               reaction enthalpy (kcal/mol)
NC1(Cl)CCCNCCC1 + Cl ⇌ NC1CCCNCCC1 + ClCl  reverse of the chlorination of a saturated carbon  36.3
NC1CCCOC1Cl + Cl ⇌ NC1CCCOC1 + ClCl        reverse of the chlorination of a saturated carbon  34.8